## Bond dissociation enthalpies (computed, isolated molecules, 298.15 K, some bonds left out, ±2 kJ/mol)

### CCc1cccc2cc(NC(C)=O)[nH]c12

| bond | radicals formed | bond dissociation enthalpy (kJ/mol) |
| --- | --- | --- |
| C-N | CCc1cccc2cc([NH])[nH]c12 + C[C]=O | 316.3 |
| C-C | [CH3] + [CH2]c1cccc2cc(NC(C)=O)[nH]c12 | 320.9 |
| N-H | CCc1cccc2cc([N]C(C)=O)[nH]c12 + [H] | 349.3 |
| C-H | C[CH]c1cccc2cc(NC(C)=O)[nH]c12 + [H] | 363.7 |
| N-H | CCc1cccc2c1[N]C(NC(C)=O)=C2 + [H] | 365.1 |
| C-C | CCc1cccc2cc(N[C]=O)[nH]c12 + [CH3] | 378.9 |
| C-H | [CH2]C(=O)Nc1cc2cccc(CC)c2[nH]1 + [H] | 407.6 |
| C-H | [CH2]Cc1cccc2cc(NC(C)=O)[nH]c12 + [H] | 423.3 |
| C-C | [CH2]C + CC(=O)Nc1cc2ccc[c]c2[nH]1 | 434.3 |
| C-H | CCc1c[c]cc2cc(NC(C)=O)[nH]c12 + [H] | 471.7 |
| C-H | CCc1[c]ccc2cc(NC(C)=O)[nH]c12 + [H] | 472.8 |
| C-H | CCc1cc[c]c2cc(NC(C)=O)[nH]c12 + [H] | 473.4 |
| C-N | CCc1cccc2c[c][nH]c12 + CC([NH])=O | 500.2 |
| C-H | CCc1cccc2[c]c(NC(C)=O)[nH]c12 + [H] | 503.3 |

### CC=CS(C)(=O)=O

| bond | radicals formed | bond dissociation enthalpy (kJ/mol) |
| --- | --- | --- |
| C-S | CC=C[S](=O)=O + [CH3] | 300.5 |
| C-S | [CH]=CC + C[S](=O)=O | 343.4 |
| C-H | [CH2]C=CS(C)(=O)=O + [H] | 368.8 |
| C-C | [CH3] + [CH]=CS(C)(=O)=O | 431.1 |
| C-H | [CH2]S(=O)(=O)C=CC + [H] | 435.8 |
| C-H | C[C]=CS(C)(=O)=O + [H] | 448.5 |
| C-H | CC=[C]S(C)(=O)=O + [H] | 467.9 |

### CC(C)C=[O+][O-]

| bond | radicals formed | bond dissociation enthalpy (kJ/mol) |
| --- | --- | --- |
| C-C | [CH3] + C[CH]C=[O+][O-] | 227.9 |
| C-H | C[C](C)C=[O+][O-] + [H] | 262.8 |
| C-H | [CH2]C(C)C=[O+][O-] + [H] | 426.7 |
| C-H | CC(C)[C]=[O+][O-] + [H] | 448.0 |

### CC(=O)OC(C)C1CC1

| bond | radicals formed | bond dissociation enthalpy (kJ/mol) |
| --- | --- | --- |
| C-C | CC(=O)O[CH]C1CC1 + [CH3] | 369.8 |
| C-O | CC([O])=O + C[CH]C1CC1 | 371.5 |
| C-C | [CH3] + CC(O[C]=O)C1CC1 | 390.9 |
| C-H | C[C](OC(C)=O)C1CC1 + [H] | 410.9 |
| C-C | C[CH]OC(C)=O + [CH]1CC1 | 411.7 |
| C-H | [CH2]C(=O)OC(C)C1CC1 + [H] | 412.2 |
| C-O | C[C]=O + CC([O])C1CC1 | 421.7 |
| C-H | [CH2]C(OC(C)=O)C1CC1 + [H] | 430.9 |
| C-H | CC(=O)OC(C)[C]1CC1 + [H] | 449.7 |
| C-H | CC(=O)OC(C)C1[CH]C1 + [H] | 455.8 |

### C#CCC[SiH2]N

| bond | radicals formed | bond dissociation enthalpy (kJ/mol) |
| --- | --- | --- |
| C-C | C#C[CH2] + [CH2][SiH2]N | 316.2 |
| C-H | C#C[CH]C[SiH2]N + [H] | 360.7 |
| C-Si | C#CC[CH2] + N[SiH2] | 366.4 |
| Si-H | C#CCC[SiH]N + [H] | 383.5 |
| C-H | C#CC[CH][SiH2]N + [H] | 412.3 |
| N-Si | C#CCC[SiH2] + [NH2] | 445.8 |
| N-H | C#CCC[SiH2][NH] + [H] | 463.3 |
| C-C | [C]#C + [CH2]C[SiH2]N | 512.6 |
| C-H | [C]#CCC[SiH2]N + [H] | 556.7 |

### CCC(=O)OCc1ccccc1

| bond | radicals formed | bond dissociation enthalpy (kJ/mol) |
| --- | --- | --- |
| C-O | CCC([O])=O + [CH2]c1ccccc1 | 320.0 |
| C-H | CCC(=O)O[CH]c1ccccc1 + [H] | 360.5 |
| C-C | [CH3] + [CH2]C(=O)OCc1ccccc1 | 362.8 |
| C-C | [CH2]C + O=[C]OCc1ccccc1 | 390.1 |
| C-H | C[CH]C(=O)OCc1ccccc1 + [H] | 391.9 |
| C-O | CC[C]=O + [O]Cc1ccccc1 | 418.4 |
| C-C | [CH2]OC(=O)CC + [c]1ccccc1 | 425.4 |
| C-H | [CH2]CC(=O)OCc1ccccc1 + [H] | 425.9 |
| C-H | CCC(=O)OCc1c[c]ccc1 + [H] | 471.4 |
| C-H | CCC(=O)OCc1cc[c]cc1 + [H] | 471.7 |
| C-H | CCC(=O)OCc1[c]cccc1 + [H] | 471.8 |

### C=CC(OC(=O)Cc1ccc(OC)cc1)SC

| bond | radicals formed | bond dissociation enthalpy (kJ/mol) |
| --- | --- | --- |
| C-S | C=C[CH]OC(=O)Cc1ccc(OC)cc1 + C[S] | 246.7 |
| C-O | C=CC(OC(=O)Cc1ccc([O])cc1)SC + [CH3] | 271.2 |
| C-O | C=C[CH]SC + COc1ccc(CC([O])=O)cc1 | 301.7 |
| C-S | C=CC([S])OC(=O)Cc1ccc(OC)cc1 + [CH3] | 316.8 |
| C-C | C=CC(O[C]=O)SC + [CH2]c1ccc(OC)cc1 | 343.4 |
| C-H | C=C[C](OC(=O)Cc1ccc(OC)cc1)SC + [H] | 352.7 |
| C-H | C=CC(OC(=O)[CH]c1ccc(OC)cc1)SC + [H] | 359.7 |
| C-H | [CH2]SC(C=C)OC(=O)Cc1ccc(OC)cc1 + [H] | 401.6 |
| C-O | C=CC([O])SC + COc1ccc(C[C]=O)cc1 | 404.1 |
| C-C | [CH]=C + COc1ccc(CC(=O)O[CH]SC)cc1 | 407.3 |
| C-H | [CH2]Oc1ccc(CC(=O)OC(C=C)SC)cc1 + [H] | 408.5 |
| C-C | [CH2]C(=O)OC(C=C)SC + COc1cc[c]cc1 | 422.5 |
| C-O | C=CC(OC(=O)Cc1cc[c]cc1)SC + C[O] | 426.9 |
| C-H | C=[C]C(OC(=O)Cc1ccc(OC)cc1)SC + [H] | 462.1 |
| C-H | [CH]=CC(OC(=O)Cc1ccc(OC)cc1)SC + [H] | 468.5 |
| C-H | C=CC(OC(=O)Cc1[c]cc(OC)cc1)SC + [H] | 471.8 |
| C-H | C=CC(OC(=O)Cc1c[c]c(OC)cc1)SC + [H] | 479.9 |

### CC(=O)CCC(C(=O)O)c1ccccc1

| bond | radicals formed | bond dissociation enthalpy (kJ/mol) |
| --- | --- | --- |
| C-C | [CH2]CC(C)=O + O=C(O)[CH]c1ccccc1 | 312.6 |
| C-C | CC(=O)CC[CH]c1ccccc1 + O=[C]O | 339.7 |
| C-C | C[C]=O + [CH2]CC(C(=O)O)c1ccccc1 | 356.0 |
| C-C | [CH3] + O=[C]CCC(C(=O)O)c1ccccc1 | 356.7 |
| C-C | [CH2]C(C)=O + [CH2]C(C(=O)O)c1ccccc1 | 361.9 |
| C-H | CC(=O)CC[C](C(=O)O)c1ccccc1 + [H] | 368.3 |
| C-H | CC(=O)[CH]CC(C(=O)O)c1ccccc1 + [H] | 388.6 |
| C-C | CC(=O)CC[CH]C(=O)O + [c]1ccccc1 | 401.4 |
| C-H | [CH2]C(=O)CCC(C(=O)O)c1ccccc1 + [H] | 404.0 |
| C-H | CC(=O)C[CH]C(C(=O)O)c1ccccc1 + [H] | 418.8 |
| C-O | CC(=O)CCC([C]=O)c1ccccc1 + [OH] | 457.8 |
| O-H | CC(=O)CCC(C([O])=O)c1ccccc1 + [H] | 458.9 |
| C-H | CC(=O)CCC(C(=O)O)c1c[c]ccc1 + [H] | 471.2 |
| C-H | CC(=O)CCC(C(=O)O)c1cc[c]cc1 + [H] | 472.5 |
| C-H | CC(=O)CCC(C(=O)O)c1[c]cccc1 + [H] | 473.4 |